**Computed proton affinities (isolated molecules, 298.15 K, ±2 kJ/mol)**

**C#CC(=CC=C)C(=O)c1ccc(OC)cc1**

| ion formed | atom | proton affinity (kJ/mol) |
| --- | --- | --- |
| C#CC(=CC=C)C(=[OH+])c1ccc(OC)cc1 | O | 924.3 |
| C#CC(=CC=C)C(=O)c1ccc([OH+]C)cc1 | O | 777.4 |

**C#CC(=O)C(C=O)=CC=C**

| ion formed | atom | proton affinity (kJ/mol) |
| --- | --- | --- |
| C#CC(=[OH+])C(C=O)=CC=C | O | 875.4 |
| C#CC(=O)C(C=[OH+])=CC=C | O | 870.4 |

**C#CC(C=O)=CC=C**

| ion formed | atom | proton affinity (kJ/mol) |
| --- | --- | --- |
| C#CC(C=[OH+])=CC=C | O | 852.6 |

**C#CCC(=CC=C)C(=O)c1ccc(F)cc1**

| ion formed | atom | proton affinity (kJ/mol) |
| --- | --- | --- |
| C#CCC(=CC=C)C(=[OH+])c1ccc(F)cc1 | O | 882.3 |